Reaction thermochemistry (calculated, gas phase, 298.15 K, ±3 kJ/mol):

reaction: type; heat of reaction (kJ/mol)
- O=C(Nc1ccnnc1)c1ccc(F)c(B(O)O)c1F + chlorine, ClCl → O=C(Nc1ccnnc1)c1c(Cl)cc(F)c(B(O)O)c1F + hydrogen chloride, Cl: chlorination of the aromatic ring; -88.7
- C#CCC(C)(C)C=O + chlorine, ClCl → C#CC(Cl)C(C)(C)C=O + hydrogen chloride, Cl: chlorination of a saturated carbon; -105.6
- CC(=S)OCS(C)=O + chlorine, ClCl → CC(=S)OCS(=O)CCl + hydrogen chloride, Cl: chlorination of a saturated carbon; -101.4